**Computed enthalpies of isomers (isolated molecules, 298.15 K)**

**C15H15NO2 (±0.012 eV)**

| isomer | relative enthalpy (eV) |
| --- | --- |
| COc1ccc([C@@H]2O[C@@H]2c2ccc(N)cc2)cc1 | 0.074 |
| COc1ccc([C@@H]2O[C@H]2c2ccc(N)cc2)cc1 | 0.000 |

**C10H5NO3 (±0.03 eV)**

| isomer | relative enthalpy (eV) |
| --- | --- |
| N#Cc1cc2ccc(C(=O)O)cc2o1 | 0.027 |
| N#Cc1ccc2cc(C(=O)O)oc2c1 | 0.000 |
| C#Cc1ccc2cc([N+](=O)[O-])oc2c1 | 4.918 |
| C#Cc1cc2ccc([N+](=O)[O-])cc2o1 | 4.671 |

**C6H12N2O2Si (±0.009 eV)**

| isomer | relative enthalpy (eV) |
| --- | --- |
| C[Si](C)(C)/C=C/C=N\[N+](=O)[O-] | 0.042 |
| C[Si](C)(C)/C=C\C=N/[N+](=O)[O-] | 0.154 |
| C[Si](C)(C)/C=C\C=N\[N+](=O)[O-] | 0.084 |
| C[Si](C)(C)/C=C/C=N/[N+](=O)[O-] | 0.000 |

**C4H4ClF3 (±0.016 eV)**

| isomer | relative enthalpy (eV) |
| --- | --- |
| FC(F)(F)C/C=C\Cl | 0.000 |
| FC(F)(F)/C=C/CCl | 0.122 |

**C5H4FNO (±0.016 eV)**

| isomer | relative enthalpy (eV) |
| --- | --- |
| O=c1ccn(F)cc1 | 2.832 |
| O=Cc1ccc(F)[nH]1 | 0.630 |
| Oc1cc(F)ccn1 | 0.000 |
| C#C[C@@H]1NC(=O)[C@H]1F | 2.607 |
| O=c1cc(F)cc[nH]1 | 0.023 |
| Oc1cncc(F)c1 | 0.502 |

**C9H15ClSi (±0.009 eV)**

| isomer | relative enthalpy (eV) |
| --- | --- |
| C[Si](C)(C)[C@H]1C=C[C@@H](Cl)C=C1 | 0.000 |
| C[Si](C)(C)[C@H]1C=C[C@H](Cl)C=C1 | 0.040 |

**C5H7F2NO (±0.018 eV)**

| isomer | relative enthalpy (eV) |
| --- | --- |
| C/C=N/C(=O)CC(F)F | 0.185 |
| NC(=O)[C@@H]1C[C@H]1C(F)F | 0.000 |
| C/N=C(/C=O)CC(F)F | 0.760 |
| O=C1C[C@@H](F)CCN1F | 1.708 |
| N[C@@H](C=O)/C=C/C(F)F | 0.934 |
| NCC(=O)/C=C/C(F)F | 0.740 |

**C10H8F3N7O4 (±0.015 eV)**

| isomer | relative enthalpy (eV) |
| --- | --- |
| N#Cc1nnc(C[C@@H](F)[C@H](Oc2n[nH]nc2NC(F)F)C(=O)O)o1 | 0.000 |
| N#Cc1nnc(C[C@@H](F)[C@@H](Oc2n[nH]nc2NC(F)F)C(=O)O)o1 | 0.085 |